Calculated positions (Å) and forces (kcal/mol/Å, ±0.2), a distorted molecule. Atoms in the order of the SMILES, hydrogens last

CN(/C=C/C(F)(F)F)Cc1cccs1:

Energy above the relaxed shape: 6.9 kcal/mol

atom x y z Fx Fy Fz
C1 -0.279 1.826 0.580 0.1 0.0 0.3
N2 0.802 1.021 0.053 0.4 0.3 0.0
C3 0.790 0.731 -1.283 0.2 -0.1 0.3
C4 -0.058 1.229 -2.197 -0.8 0.5 -0.5
C5 0.086 0.906 -3.633 -0.4 0.2 0.5
F6 -1.029 0.345 -4.134 -0.3 -0.1 -0.1
F7 1.093 0.057 -3.882 0.6 -0.4 -0.2
F8 0.310 2.002 -4.382 0.1 0.2 0.0
C9 1.345 0.012 0.950 -0.2 -0.5 -3.5
C10 0.338 -1.008 1.397 -1.1 4.6 42.8
C11 -0.045 -1.224 2.742 -57.4 -77.3 -136.6
C12 -1.069 -2.283 2.742 19.5 22.2 13.4
C13 -1.392 -2.770 1.508 5.0 6.0 6.7
S14 -0.496 -2.002 0.267 3.1 4.0 7.2
H15 -1.250 1.330 0.476 0.0 0.0 0.1
H16 -0.096 2.016 1.636 0.0 -0.1 -0.6
H17 -0.311 2.778 0.053 -0.1 0.0 0.1
H18 1.571 0.052 -1.599 0.2 0.0 0.0
H19 -0.879 1.885 -1.955 0.4 -0.2 -0.1
H20 1.739 0.507 1.838 0.2 0.3 0.2
H21 2.182 -0.463 0.439 0.4 0.2 -0.2
H22 0.317 -0.744 3.533 32.2 42.5 69.7
H23 -1.525 -2.628 3.657 -2.1 -2.4 -0.4
H24 -2.113 -3.531 1.262 0.0 0.0 0.9

Bond to hydrogen, length, relaxed length, force on H away from its neighbour:
C1–H15 1.095 1.095 0.0
C1–H16 1.088 1.088 -0.6
C1–H17 1.089 1.089 0.0
C3–H18 1.082 1.082 0.1
C4–H19 1.078 1.078 -0.4
C9–H20 1.090 1.090 0.4
C9–H21 1.090 1.090 0.3
C11–H22 0.994 1.080 87.8
C12–H23 1.079 1.079 1.3
C13–H24 1.077 1.077 -0.2